## Calculated proton affinities (isolated molecules, 298.15 K, ±2 kJ/mol)

### CC(=O)NCc1nncc2c(C)c(C)ccc12

| ion formed | atom | proton affinity (kJ/mol) |
| --- | --- | --- |
| CC(=O)NCc1[nH+]ncc2c(C)c(C)ccc12 | N | 999.7 |
| CC(=O)NCc1n[nH+]cc2c(C)c(C)ccc12 | N | 974.5 |

### CC(=O)c1ccccc1C(=O)O

| ion formed | atom | proton affinity (kJ/mol) |
| --- | --- | --- |
| CC(=[OH+])c1ccccc1C(=O)O | O | 906.0 |

### CCNC(=O)CC=O

| ion formed | atom | proton affinity (kJ/mol) |
| --- | --- | --- |
| CCNC(=[OH+])CC=O | O | 901.6 |

### C[Si](C)(C)n1nnc(OC(=O)c2nnsn2)n1

| ion formed | atom | proton affinity (kJ/mol) |
| --- | --- | --- |
| C[Si](C)(C)n1n[nH+]c(OC(=O)c2nnsn2)n1 | N | 906.0 |
| C[Si](C)(C)n1nnc(OC(=O)c2nnsn2)[nH+]1 | N | 863.4 |
| C[Si](C)(C)n1nc(OC(=O)c2nnsn2)n[nH+]1 | N | 847.8 |
| C[Si](C)(C)n1nnc(OC(=[OH+])c2nnsn2)n1 | O | 840.2 |
| C[Si](C)(C)n1nnc(OC(=O)c2nsn[nH+]2)n1 | N | 828.6 |
| C[Si](C)(C)n1nnc(OC(=O)c2nns[nH+]2)n1 | N | 779.4 |
| C[Si](C)(C)n1nnc(OC(=O)c2n[nH+]sn2)n1 | N | 778.6 |
| C[Si](C)(C)n1nnc([OH+]C(=O)c2nnsn2)n1 | O | 728.3 |

### O=CCC=CC(=O)CCO

| ion formed | atom | proton affinity (kJ/mol) |
| --- | --- | --- |
| O=CCC=CC(=[OH+])CCO | O | 890.8 |
| O=C(C=CCC=[OH+])CCO | O | 833.7 |

### CP(C)CNC(=O)C(N)CN

| ion formed | atom | proton affinity (kJ/mol) |
| --- | --- | --- |
| C[PH+](C)CNC(=O)C(N)CN | P | 977.1 |
| CP(C)CNC(=[OH+])C(N)CN | O | 964.4 |
| CP(C)CNC(=O)C(N)C[NH3+] | N | 963.3 |
| CP(C)CNC(=O)C([NH3+])CN | N | 952.1 |

### N#CC(O)(CCF)C(F)(F)F

| ion formed | atom | proton affinity (kJ/mol) |
| --- | --- | --- |
| [NH+]#CC(O)(CCF)C(F)(F)F | N | 761.0 |
| N#CC([OH2+])(CCF)C(F)(F)F | O | 711.0 |

### CSC1CCN(CN)C(=O)C1

| ion formed | atom | proton affinity (kJ/mol) |
| --- | --- | --- |
| CSC1CCN(CN)C(=[OH+])C1 | O | 953.3 |
| CSC1CCN(C[NH3+])C(=O)C1 | N | 946.8 |
| C[SH+]C1CCN(CN)C(=O)C1 | S | 838.3 |

### CS(=O)(=O)C1COC(C(F)(F)F)C1

| ion formed | atom | proton affinity (kJ/mol) |
| --- | --- | --- |
| CS(=O)(=[OH+])C1COC(C(F)(F)F)C1 | O | 812.5 |
| CS(=O)(=O)C1C[OH+]C(C(F)(F)F)C1 | O | 802.1 |

### Oc1ccnc(O)n1

| ion formed | atom | proton affinity (kJ/mol) |
| --- | --- | --- |
| Oc1cc[nH+]c(O)n1 | N | 912.9 |
| Oc1ccnc(O)[nH+]1 | N | 880.6 |
| Oc1ccnc([OH2+])n1 | O | 728.1 |
| Oc1nccc([OH2+])n1 | O | 698.1 |

### CN(C)c1nc(N)c[nH]1

| ion formed | atom | proton affinity (kJ/mol) |
| --- | --- | --- |
| CN(C)c1[nH]cc(N)[nH+]1 | N | 995.4 |
| C[NH+](C)c1nc(N)c[nH]1 | N | 913.4 |